Reduction of the hydroperoxide with hydrogen with [H][H] by substituent (calculated, gas phase, 298.15 K, ±0.5 kcal/mol)

substituent	molecule	product	reaction enthalpy (kcal/mol)
hydroxymethyl	O=C(CCO)OO	O=C(O)CCO + O	-79.0
cyano	N#CCC(=O)OO	N#CCC(=O)O + O	-80.1
chloromethyl	O=C(CCCl)OO	O=C(O)CCCl + O	-78.8
2-hydroxyethyl	O=C(CCCO)OO	O=C(O)CCCO + O	-78.5
bromo	O=C(CBr)OO	O=C(O)CBr + O	-78.9
difluoromethyl	O=C(CC(F)F)OO	O=C(O)CC(F)F + O	-79.1
formyl	O=CCC(=O)OO	O=CCC(=O)O + O	-78.9
chloro	O=C(CCl)OO	O=C(O)CCl + O	-79.8
methoxymethyl	COCCC(=O)OO	COCCC(=O)O + O	-77.9
4-pyridyl	O=C(Cc1ccncc1)OO	O=C(O)Cc1ccncc1 + O	-78.2
4-cyanophenyl	N#Cc1ccc(CC(=O)OO)cc1	N#Cc1ccc(CC(=O)O)cc1 + O	-78.3
4-fluorophenyl	O=C(Cc1ccc(F)cc1)OO	O=C(O)Cc1ccc(F)cc1 + O	-78.0